**Proton affinities, computed (isolated molecules, 298.15 K, ±2 kJ/mol)**

CC(=O)OC1CCCO1

{"ion_formed": "CC(=[OH+])OC1CCCO1", "atom": "O", "proton_affinity_kj_per_mol": 867}

CC(C)(S)CF

{"ion_formed": "CC(C)([SH2+])CF", "atom": "S", "proton_affinity_kj_per_mol": 800}

Oc1cncc(Cl)c1

{"ion_formed": "Oc1c[nH+]cc(Cl)c1", "atom": "N", "proton_affinity_kj_per_mol": 908}
{"ion_formed": "[OH2+]c1cncc(Cl)c1", "atom": "O", "proton_affinity_kj_per_mol": 697}

O=C=CC=CCC(=O)O

{"ion_formed": "O=C=CC=CCC(O)=[OH+]", "atom": "O", "proton_affinity_kj_per_mol": 826}